# Acidities (calculated, isolated molecules, 298.15 K, machine-learned potential, ±2 kJ/mol)

## CCC(=O)C=CCBr

| ion formed | atom | deprotonation enthalpy (kJ/mol) |
| --- | --- | --- |
| C[CH-]C(=O)C=CCBr | C | 1485.1 |

## NCCc1ccncc1

| ion formed | atom | deprotonation enthalpy (kJ/mol) |
| --- | --- | --- |
| [NH-]CCc1ccncc1 | N | 1620.6 |

## CC1CCCNCC1

| ion formed | atom | deprotonation enthalpy (kJ/mol) |
| --- | --- | --- |
| CC1CCC[N-]CC1 | N | 1629.8 |

## C=CCC(O)=CC(C)=O

| ion formed | atom | deprotonation enthalpy (kJ/mol) |
| --- | --- | --- |
| C=CCC([O-])=CC(C)=O | O | 1431.0 |

## O=C(O)CC(=O)CO

| ion formed | atom | deprotonation enthalpy (kJ/mol) |
| --- | --- | --- |
| O=C(O)[CH-]C(=O)CO | C | 1353.8 |
| O=C([O-])CC(=O)CO | O | 1359.8 |

## COC1CCCC(S)N1

| ion formed | atom | deprotonation enthalpy (kJ/mol) |
| --- | --- | --- |
| COC1CCCC([S-])N1 | S | 1463.4 |

## Cc1nnnn1C(N)=O

| ion formed | atom | deprotonation enthalpy (kJ/mol) |
| --- | --- | --- |
| Cc1nnnn1C([NH-])=O | N | 1419.0 |

## CC(=O)NC=CBr

| ion formed | atom | deprotonation enthalpy (kJ/mol) |
| --- | --- | --- |
| CC(=O)[N-]C=CBr | N | 1452.2 |
| [CH2-]C(=O)NC=CBr | C | 1531.0 |

## O=[N+]([O-])COC(F)(F)F

| ion formed | atom | deprotonation enthalpy (kJ/mol) |
| --- | --- | --- |
| O=[N+]([O-])[CH-]OC(F)(F)F | C | 1444.6 |